Calculated geometry (gas phase, Å, at the energy minimum):

CN(C)COC(=O)[C@H](N)C1CC1, C8H16N2O2:

Rotational constants (GHz): 1.634, 0.489, 0.431

28
C8H16N2O2
H -0.0313 -2.8123 -3.0596
N -0.0432 2.2547 2.2893
C 0.3706 -0.3844 3.4979
H -1.9767 -1.5610 -3.7790
H 1.2725 -1.9736 -2.2137
C 0.1930 -2.0229 -2.3445
H 2.3030 -0.9327 2.5236
C -1.7256 -0.7641 -3.0813
C 1.6162 -0.1185 2.6963
H 0.0801 -1.0492 1.4162
H 2.0718 0.8517 2.8239
H -2.2887 -0.9237 -2.1547
O -0.3548 0.3413 -0.7772
H 0.0254 0.4237 4.1234
H -1.4276 0.9541 1.4298
C 0.1488 1.2702 0.0383
H -0.1636 1.2868 -2.6120
C 0.2781 -0.1738 2.0189
N -0.2888 -0.7564 -2.8684
H -0.2648 -2.2839 -1.3833
H -0.7810 2.9393 2.2050
O 0.9365 2.1167 -0.3105
H 1.2579 0.3567 -2.0768
C 0.1734 0.3626 -2.1487
H 0.7917 2.6992 1.9254
C -0.3466 1.0980 1.4672
H -2.0331 0.1845 -3.5180
H 0.2069 -1.3830 3.8724

CN(C)COC(=O)[C@H](N)Cc1ccccc1, C12H18N2O2:

Rotational constants (GHz): 0.552, 0.519, 0.326

34
C12H18N2O2
H 2.0297 0.9065 -1.1103
H -0.1003 -2.7175 -0.4590
C -2.0283 3.0219 -0.0216
C 1.8742 -0.7848 1.4887
C 0.2246 0.0658 -1.8732
C 1.7365 0.0457 -1.7105
C 0.0728 -1.7306 2.7806
H 1.5864 -0.4368 3.5848
C 1.4130 -1.4262 0.3385
N -2.3458 1.6067 0.0624
H -0.9425 1.0949 1.5857
H 3.2017 -1.2249 -0.8349
C 2.1217 -1.2455 -0.9755
H 2.0555 -0.6274 -3.5882
O -0.3684 0.8867 -1.0089
H -2.2985 3.3967 -1.0074
C 1.2113 -0.9344 2.7014
H 2.2851 0.9705 -3.4426
C -0.3986 -2.3701 1.6400
C -1.8389 0.8502 -1.0121
H -2.3237 0.0050 1.3999
H 1.8900 -2.0816 -1.6381
H -2.1336 -0.1927 -0.9263
H -0.9657 3.2268 0.1514
N 2.4442 0.0848 -2.9799
H 2.7651 -0.1716 1.4342
C -2.0149 1.0479 1.3640
H -0.4382 -1.8549 3.7248
O -0.3660 -0.6149 -2.6797
H -1.2792 -2.9952 1.6937
H -2.5561 1.5973 2.1327
H -2.1700 1.2557 -1.9652
C 0.2670 -2.2160 0.4276
H -2.6101 3.5617 0.7232